Computed conformers of COc1ccc(-c2ccc(CF)s2)cc1 (isolated molecules, atoms numbered as in the SMILES, hydrogens last, from a machine-learned potential, ±0.1 kcal/mol)

| conformer | shape | relative energy (kcal/mol) |
| --- | --- | --- |
| 1 | C1-O2-C3-C4 180°; C5-C6-C7-C8 -31°; C9-C10-C11-F12 -108° | 0.00 |
| 2 | C1-O2-C3-C4 1°; C5-C6-C7-C8 150°; C9-C10-C11-F12 103° | 0.03 |
| 3 | C1-O2-C3-C4 180°; C5-C6-C7-C8 149°; C9-C10-C11-F12 -107° | 0.09 |
| 4 | C1-O2-C3-C4 2°; C5-C6-C7-C8 -30°; C9-C10-C11-F12 103° | 0.09 |
| 5 | C1-O2-C3-C4 -179°; C5-C6-C7-C8 -29°; C9-C10-C11-F12 19° | 1.54 |